# Reaction thermochemistry (computed, isolated molecules, 298.15 K, ±3 kJ/mol)

| reaction | type | ΔH (kJ/mol) |
| --- | --- | --- |
| COC(=O)C(C)(OC)OC + O → CO + COC(C)(OC)C(=O)O | hydrolysis of the C(=O)-O bond | 13 |
| COC(=O)C(C)(OC)OC + ClCl → COC(C)(OC)C(=O)OCCl + Cl | chlorination of a saturated carbon | -119 |
| COC(=O)C(C)(OC)OC + ClCl → COC(=O)C(CCl)(OC)OC + Cl | chlorination of a saturated carbon | -110 |
| COC(=O)C(C)(OC)OC + C → COC(C)=O + COC(C)OC | exchange of groups with methane | -3 |
| COC(=O)C(COC(C)=O)(OC)OC + ClCl → COC(=O)C(COC(=O)CCl)(OC)OC + Cl | chlorination of a saturated carbon | -92 |
| COC(=O)C(COC(C)=O)(OC)OC + ClCl → COC(=O)C(OC)(OC)C(Cl)OC(C)=O + Cl | chlorination of a saturated carbon | -109 |
| COC(=O)C(COC(C)=O)(OC)OC + O → CO + COC(COC(C)=O)(OC)C(=O)O | hydrolysis of the C(=O)-O bond | 26 |
| COC(=O)C(COC(C)=O)(OC)OC + C → CC + COC(=O)C(COC=O)(OC)OC | exchange of groups with methane | 48 |
| COC(=O)C(CSC)(OC)OC + ClCl → COC(CSC)(OC)C(=O)OCCl + Cl | chlorination of a saturated carbon | -111 |
| COC(=O)C(CSC)(OC)OC + C → COC(C)=O + COC(CSC)OC | exchange of groups with methane | -1 |
| COC(=O)C(CSC)(OC)OC + C → COC(C)(CSC)OC + COC=O | exchange of groups with methane | 13 |
| COC(=O)C(CSC)(OC)OC + OO → COC(=O)C(CS(C)=O)(OC)OC + O | oxidation of the sulfur atom with hydrogen peroxide | -214 |
| COC(=O)CC(OC)(OC)C(=O)O + ClCl → COC(CC(=O)OCCl)(OC)C(=O)O + Cl | chlorination of a saturated carbon | -106 |
| COC(=O)CC(OC)(OC)C(=O)O + CN → CNC(=O)C(CC(=O)OC)(OC)OC + O | condensation of the acid with methylamine | -33 |
| COC(=O)CC(OC)(OC)C(=O)O → COC(=O)CC(OC)OC + O=C=O | loss of carbon dioxide | -38 |
| COC(=O)CC(OC)(OC)C(=O)O + ClCl → COC(=O)C(Cl)C(OC)(OC)C(=O)O + Cl | chlorination of a saturated carbon | -83 |